Enthalpies of isomers (calculated, isolated molecules, 298.15 K):

C9H10BNO5 (±0.7 kcal/mol)

isomer: enthalpy above the lowest of these (kcal/mol)
O=[N+]([O-])c1ccc(/C=C/[C@@H](O)B(O)O)cc1: 98.9
O=C(CB(O)O)O/N=C\Oc1ccccc1: 61.8
O=[N+]([O-])c1ccc(C/C(O)=C/B(O)O)cc1: 86.8
CNC(=O)c1ccccc1B(O)OC(=O)O: 0.0

C11H11ClO2 (±0.2 kcal/mol)

COc1ccc(/C=C\[C@@H](Cl)C=O)cc1: 1.0
COc1ccc(/C=C/[C@@H](Cl)C=O)cc1: 0.0

C15H21NO2 (±0.8 kcal/mol)

C[C@@H](c1ncccc1O)[C@@H]1C[C@H]2CCCC[C@@H]2O1: 0.0
COc1ccc(CC(=O)N(C)CC2CCC2)cc1: 30.9
c1coc(O[C@@H]2[C@H]3CC[C@@H]4CCCCN[C@H]4[C@H]32)c1: 55.3
C=C[C@@H](OC/C=C/N(C)C)c1ccc(OC)cc1: 64.1
C[C@@H](CC1CCC1)OC(=O)Cc1ccc(N)cc1: 9.9
CC(=O)N[C@@H](CCc1ccccc1)[C@@H]1CCOC1: 1.4
C=C[C@@H](OC(=O)Cc1ccc(N)cc1)C(C)(C)C: 4.5
c1ccc(OC[C@@H]2NC[C@H]3CCOCC[C@H]32)cc1: 29.9

C3H6ClNO2S (±0.4 kcal/mol)

C[S@@](=O)/C(CCl)=N\O: 3.9
C[S@@](=O)C/C(Cl)=N/O: 0.0

C13H23NO3S (±0.3 kcal/mol)

O=C(O[C@@H]1CCC[C@H](CCO)CC1)N1CCCS1: 0.0
O=C(O[C@@H]1CCC[C@@H](CCO)CC1)N1CCCS1: 0.0

C9H10N2Si (±0.2 kcal/mol)

N#Cc1ccc(C/N=C/[SiH3])cc1: 0.0
N#Cc1ccc(C/N=C\[SiH3])cc1: 2.2